Computed enthalpies of homolysis (isolated molecules, 298.15 K, machine-learned potential, ±0.6 kcal/mol)

**CC#CC(Cc1ccco1)OC(C)=O**

bond,radicals formed,enthalpy of homolysis (kcal/mol)
C-C,CC#C[CH]OC(C)=O + [CH2]c1ccco1,63.5
C-O,CC#C[CH]Cc1ccco1 + CC([O])=O,77.0
C-H,CC#CC([CH]c1ccco1)OC(C)=O + [H],86.2
C-H,CC#C[C](Cc1ccco1)OC(C)=O + [H],89.9
C-H,[CH2]C#CC(Cc1ccco1)OC(C)=O + [H],91.3
C-C,CC#CC(Cc1ccco1)O[C]=O + [CH3],94.2
C-H,[CH2]C(=O)OC(C#CC)Cc1ccco1 + [H],98.8
C-O,CC#CC([O])Cc1ccco1 + C[C]=O,100.6
C-C,[CH2]C(C#CC)OC(C)=O + [c]1ccco1,113.9
C-H,CC#CC(Cc1c[c]co1)OC(C)=O + [H],119.9
C-H,CC#CC(Cc1[c]cco1)OC(C)=O + [H],119.9
C-H,CC#CC(Cc1cc[c]o1)OC(C)=O + [H],120.1
C-C,[C]#CC + CC(=O)O[CH]Cc1ccco1,121.7
C-C,[CH3] + [C]#CC(Cc1ccco1)OC(C)=O,126.4

**CC#CCC(C)OC(C)=O**

bond,radicals formed,enthalpy of homolysis (kcal/mol)
C-C,[CH2]C#CC + C[CH]OC(C)=O,77.8
C-H,CC#C[CH]C(C)OC(C)=O + [H],89.7
C-H,[CH2]C#CCC(C)OC(C)=O + [H],90.9
C-O,CC#CC[CH]C + CC([O])=O,91.0
C-C,CC#CC[CH]OC(C)=O + [CH3],91.3
C-C,CC#CCC(C)O[C]=O + [CH3],93.9
C-H,[CH2]C(=O)OC(C)CC#CC + [H],98.5
C-H,CC#CC[C](C)OC(C)=O + [H],100.2
C-O,CC#CCC(C)[O] + C[C]=O,100.6
C-H,[CH2]C(CC#CC)OC(C)=O + [H],103.0
C-C,[C]#CC + [CH2]C(C)OC(C)=O,125.4
C-C,[CH3] + [C]#CCC(C)OC(C)=O,125.5

**CC#CCC(OC(C)=O)C(C)=O**

bond,radicals formed,enthalpy of homolysis (kcal/mol)
C-C,[CH2]C#CC + CC(=O)[CH]OC(C)=O,69.4
C-O,CC#CC[CH]C(C)=O + CC([O])=O,81.5
C-C,CC#CC[CH]OC(C)=O + C[C]=O,82.5
C-C,CC#CCC([C]=O)OC(C)=O + [CH3],86.6
C-H,CC#C[CH]C(OC(C)=O)C(C)=O + [H],88.9
C-H,CC#CC[C](OC(C)=O)C(C)=O + [H],90.4
C-H,[CH2]C#CCC(OC(C)=O)C(C)=O + [H],91.3
C-C,CC#CCC(O[C]=O)C(C)=O + [CH3],95.7
C-H,[CH2]C(=O)C(CC#CC)OC(C)=O + [H],96.6
C-H,[CH2]C(=O)OC(CC#CC)C(C)=O + [H],98.7
C-O,CC#CCC([O])C(C)=O + C[C]=O,99.3
C-C,[C]#CC + [CH2]C(OC(C)=O)C(C)=O,124.8
C-C,[CH3] + [C]#CCC(OC(C)=O)C(C)=O,126.3

**CC(=O)CC(C)OC(C)=O**

bond,radicals formed,enthalpy of homolysis (kcal/mol)
C-C,[CH2]C(C)=O + C[CH]OC(C)=O,83.3
C-C,C[C]=O + [CH2]C(C)OC(C)=O,84.3
C-C,[CH3] + CC(=O)OC(C)C[C]=O,84.9
C-O,C[CH]CC(C)=O + CC([O])=O,90.0
C-C,CC(=O)C[CH]OC(C)=O + [CH3],90.5
C-H,CC(=O)[CH]C(C)OC(C)=O + [H],93.6
C-C,CC(=O)CC(C)O[C]=O + [CH3],93.8
C-H,[CH2]C(=O)CC(C)OC(C)=O + [H],96.3
C-H,[CH2]C(=O)OC(C)CC(C)=O + [H],98.4
C-H,C[C](CC(C)=O)OC(C)=O + [H],98.8
C-O,CC(=O)CC(C)[O] + C[C]=O,101.0
C-H,[CH2]C(CC(C)=O)OC(C)=O + [H],102.9

**CC(=O)CCC(OC(C)=O)P(C)C**

bond,radicals formed,enthalpy of homolysis (kcal/mol)
C-P,CC(=O)CC[CH]OC(C)=O + C[P]C,71.7
C-P,C[P]C(CCC(C)=O)OC(C)=O + [CH3],75.7
C-O,CC(=O)CC[CH]P(C)C + CC([O])=O,84.8
C-C,[CH2]C(C)=O + [CH2]C(OC(C)=O)P(C)C,85.4
C-C,C[C]=O + [CH2]CC(OC(C)=O)P(C)C,85.8
C-C,[CH3] + CC(=O)OC(CC[C]=O)P(C)C,86.3
C-C,[CH2]CC(C)=O + CC(=O)O[CH]P(C)C,87.2
C-O,CC(=O)CCC([O])P(C)C + C[C]=O,91.4
C-H,CC(=O)[CH]CC(OC(C)=O)P(C)C + [H],91.7
C-C,CC(=O)CCC(O[C]=O)P(C)C + [CH3],94.2
C-H,CC(=O)CC[C](OC(C)=O)P(C)C + [H],96.1
C-H,[CH2]C(=O)CCC(OC(C)=O)P(C)C + [H],97.3
C-H,[CH2]P(C)C(CCC(C)=O)OC(C)=O + [H],98.5
C-H,[CH2]C(=O)OC(CCC(C)=O)P(C)C + [H],99.2
C-H,CC(=O)C[CH]C(OC(C)=O)P(C)C + [H],99.3

**CC(=O)NC(C[Si](C)(C)C)OC(C)=O**

bond,radicals formed,enthalpy of homolysis (kcal/mol)
C-O,CC(=O)N[CH]C[Si](C)(C)C + CC([O])=O,85.9
C-C,CC(=O)N[CH]OC(C)=O + [CH2][Si](C)(C)C,87.4
C-C,[CH3] + CC(=O)OC(C[Si](C)(C)C)N[C]=O,89.2
C-Si,CC(=O)NC(C[Si](C)C)OC(C)=O + [CH3],93.0
C-Si,[CH2]C(NC(C)=O)OC(C)=O + C[Si](C)C,93.4
C-C,CC(=O)NC(C[Si](C)(C)C)O[C]=O + [CH3],93.6
C-H,CC(=O)N[C](C[Si](C)(C)C)OC(C)=O + [H],95.4
C-N,CC([NH])=O + CC(=O)O[CH]C[Si](C)(C)C,96.9
C-N,C[C]=O + CC(=O)OC([NH])C[Si](C)(C)C,97.7
C-H,[CH2]C(=O)NC(C[Si](C)(C)C)OC(C)=O + [H],98.4
C-H,[CH2]C(=O)OC(C[Si](C)(C)C)NC(C)=O + [H],98.5
C-H,CC(=O)NC([CH][Si](C)(C)C)OC(C)=O + [H],99.0
C-O,CC(=O)NC([O])C[Si](C)(C)C + C[C]=O,99.2
C-H,[CH2][Si](C)(C)CC(NC(C)=O)OC(C)=O + [H],101.1
N-H,CC(=O)[N]C(C[Si](C)(C)C)OC(C)=O + [H],108.4

**CC(=O)NCC(CO)OC(C)=O**

bond,radicals formed,enthalpy of homolysis (kcal/mol)
C-C,[CH2]NC(C)=O + CC(=O)O[CH]CO,84.4
C-O,CC(=O)NC[CH]CO + CC([O])=O,87.9
C-C,CC(=O)NC[CH]OC(C)=O + [CH2]O,88.2
C-C,[CH3] + CC(=O)OC(CO)CN[C]=O,88.6
C-C,CC(=O)NCC(CO)O[C]=O + [CH3],90.6
C-H,CC(=O)N[CH]C(CO)OC(C)=O + [H],91.0
C-H,CC(=O)NCC([CH]O)OC(C)=O + [H],92.3
C-H,[CH2]C(=O)OC(CO)CNC(C)=O + [H],94.8
C-O,[CH2]C(CNC(C)=O)OC(C)=O + [OH],95.1
C-N,C[C]=O + CC(=O)OC(C[NH])CO,96.4
C-N,CC([NH])=O + [CH2]C(CO)OC(C)=O,97.1
C-H,[CH2]C(=O)NCC(CO)OC(C)=O + [H],97.3
C-O,CC(=O)NCC([O])CO + C[C]=O,97.8
C-H,CC(=O)NC[C](CO)OC(C)=O + [H],98.1
O-H,CC(=O)NCC(C[O])OC(C)=O + [H],105.4
N-H,CC(=O)[N]CC(CO)OC(C)=O + [H],108.1

**CC(=O)NCC(OC(C)=O)C(C)(C)C**

bond,radicals formed,enthalpy of homolysis (kcal/mol)
C-C,[CH2]NC(C)=O + CC(=O)O[CH]C(C)(C)C,83.4
C-C,C[C](C)C(CNC(C)=O)OC(C)=O + [CH3],87.1
C-C,CC(=O)NC[CH]OC(C)=O + C[C](C)C,87.9
C-C,[CH3] + CC(=O)OC(CN[C]=O)C(C)(C)C,88.8
C-H,CC(=O)N[CH]C(OC(C)=O)C(C)(C)C + [H],90.3
C-O,CC(=O)NC[CH]C(C)(C)C + CC([O])=O,92.2
C-C,CC(=O)NCC(O[C]=O)C(C)(C)C + [CH3],93.4
C-N,CC([NH])=O + [CH2]C(OC(C)=O)C(C)(C)C,97.4
C-H,CC(=O)NC[C](OC(C)=O)C(C)(C)C + [H],98.0
C-N,C[C]=O + CC(=O)OC(C[NH])C(C)(C)C,98.1
C-H,[CH2]C(=O)NCC(OC(C)=O)C(C)(C)C + [H],98.4
C-H,[CH2]C(=O)OC(CNC(C)=O)C(C)(C)C + [H],98.5
C-O,CC(=O)NCC([O])C(C)(C)C + C[C]=O,99.6
C-H,[CH2]C(C)(C)C(CNC(C)=O)OC(C)=O + [H],101.7
N-H,CC(=O)[N]CC(OC(C)=O)C(C)(C)C + [H],108.0